# Computed isomers (gas phase, 298.15 K, from a machine-learned potential, ±0.01 eV)

## C12H21NS

{"isomer": "CS[C@H]1CC[C@H]2[C@H]3CNCC[C@@H]3[C@H]2C1", "enthalpy_above_the_lowest_of_these_ev": 0.000}
{"isomer": "CS[C@H]1CC[C@H]2[C@@H]3CNCC[C@H]3[C@H]2C1", "enthalpy_above_the_lowest_of_these_ev": 0.067}
{"isomer": "CS[C@H]1CC[C@H]2[C@H]3CNCC[C@H]3[C@@H]2C1", "enthalpy_above_the_lowest_of_these_ev": 0.085}
{"isomer": "CS[C@H]1CC[C@H]2[C@H]3CNCC[C@@H]3[C@@H]2C1", "enthalpy_above_the_lowest_of_these_ev": 1.182}

## C8H17P

{"isomer": "C[C@H]1CC[C@@H](P(C)C)C1", "enthalpy_above_the_lowest_of_these_ev": 0.000}
{"isomer": "CC[C@H]1CC[C@@H]1P(C)C", "enthalpy_above_the_lowest_of_these_ev": 0.794}

## C9H10N2

{"isomer": "C#C[C@H]1CC[C@H]2N[C@@]12CC#N", "enthalpy_above_the_lowest_of_these_ev": 0.000}
{"isomer": "C#C[C@H]1CC[C@@H]2N[C@]12CC#N", "enthalpy_above_the_lowest_of_these_ev": 0.005}